Effects of one substituent (computed, gas phase, 298.15 K, from a machine-learned potential, ±2 kJ/mol)

**Bond dissociation enthalpy**

{"substituent": "silyl", "molecule": "CP(C)CC(F)[SiH3]", "product": "CP(C)[CH]C(F)[SiH3] + [H]", "bond_dissociation_enthalpy_kj_per_mol": 393.0}
{"substituent": "formyl", "molecule": "CP(C)CC(F)C=O", "product": "CP(C)[CH]C(F)C=O + [H]", "bond_dissociation_enthalpy_kj_per_mol": 398.9}
{"substituent": "H", "molecule": "CP(C)CCF", "product": "CP(C)[CH]CF + [H]", "bond_dissociation_enthalpy_kj_per_mol": 401.0}
{"substituent": "vinyl", "molecule": "C=CC(F)CP(C)C", "product": "C=CC(F)[CH]P(C)C + [H]", "bond_dissociation_enthalpy_kj_per_mol": 402.0}
{"substituent": "chloromethyl", "molecule": "CP(C)CC(F)CCl", "product": "CP(C)[CH]C(F)CCl + [H]", "bond_dissociation_enthalpy_kj_per_mol": 403.0}
{"substituent": "acetoxy", "molecule": "CC(=O)OC(F)CP(C)C", "product": "CC(=O)OC(F)[CH]P(C)C + [H]", "bond_dissociation_enthalpy_kj_per_mol": 406.1}
{"substituent": "methoxy", "molecule": "COC(F)CP(C)C", "product": "COC(F)[CH]P(C)C + [H]", "bond_dissociation_enthalpy_kj_per_mol": 408.6}

{"substituent": "4-pyridyl", "molecule": "CC(=O)CC(=N)c1ccncc1", "product": "[CH2]C(C)=O + N=[C]c1ccncc1", "bond_dissociation_enthalpy_kj_per_mol": 344.9}
{"substituent": "vinyl", "molecule": "C=CC(=N)CC(C)=O", "product": "C=C[C]=N + [CH2]C(C)=O", "bond_dissociation_enthalpy_kj_per_mol": 346.2}
{"substituent": "cyclobutyl", "molecule": "CC(=O)CC(=N)C1CCC1", "product": "[CH2]C(C)=O + N=[C]C1CCC1", "bond_dissociation_enthalpy_kj_per_mol": 346.4}
{"substituent": "H", "molecule": "CC(=O)CC=N", "product": "[CH2]C(C)=O + [CH]=N", "bond_dissociation_enthalpy_kj_per_mol": 346.8}
{"substituent": "phenoxy", "molecule": "CC(=O)CC(=N)Oc1ccccc1", "product": "[CH2]C(C)=O + N=[C]Oc1ccccc1", "bond_dissociation_enthalpy_kj_per_mol": 361.4}
{"substituent": "carboxy", "molecule": "CC(=O)CC(=N)C(=O)O", "product": "[CH2]C(C)=O + N=[C]C(=O)O", "bond_dissociation_enthalpy_kj_per_mol": 363.2}
{"substituent": "hydroxy", "molecule": "CC(=O)CC(=N)O", "product": "[CH2]C(C)=O + N=[C]O", "bond_dissociation_enthalpy_kj_per_mol": 373.8}

**Proton affinity**

{"substituent": "fluoro", "molecule": "NCC(N)CF", "product": "NC(C[NH3+])CF", "proton_affinity_kj_per_mol": 939.7}
{"substituent": "H", "molecule": "CC(N)CN", "product": "CC(N)C[NH3+]", "proton_affinity_kj_per_mol": 952.7}
{"substituent": "carboxy", "molecule": "NCC(N)CC(=O)O", "product": "NC(C[NH3+])CC(=O)O", "proton_affinity_kj_per_mol": 952.9}
{"substituent": "tert-butyl", "molecule": "CC(C)(C)CC(N)CN", "product": "CC(C)(C)CC(N)C[NH3+]", "proton_affinity_kj_per_mol": 961.8}
{"substituent": "cyclobutyl", "molecule": "NCC(N)CC1CCC1", "product": "NC(C[NH3+])CC1CCC1", "proton_affinity_kj_per_mol": 965.2}
{"substituent": "phenyl", "molecule": "NCC(N)Cc1ccccc1", "product": "NC(C[NH3+])Cc1ccccc1", "proton_affinity_kj_per_mol": 975.2}
{"substituent": "benzyl", "molecule": "NCC(N)CCc1ccccc1", "product": "NC(C[NH3+])CCc1ccccc1", "proton_affinity_kj_per_mol": 978.0}
{"substituent": "4-methylphenyl", "molecule": "Cc1ccc(CC(N)CN)cc1", "product": "Cc1ccc(CC(N)C[NH3+])cc1", "proton_affinity_kj_per_mol": 981.2}